**Reaction enthalpies from bond strengths (calculated, gas phase, 298.15 K, bond dissociation enthalpies in kJ/mol, ±2 kJ/mol)**

CC(=O)OC1OC1S(C)(=O)=O + methane (C) → dimethyl sulfone (CS(C)(=O)=O) + acetoxyoxirane (CC(=O)OC1CO1); broken S-C in CC(=O)OC1OC1S(C)(=O)=O 303, C-H in methane (C) 438; formed S-C in dimethyl sulfone (CS(C)(=O)=O) 302, C-H in acetoxyoxirane (CC(=O)OC1CO1) 435; ΔH 741 - 737 = 4 kJ/mol

CC(=O)OC1OC1c1ccc(Cl)cc1 + water (O) → OC1OC1c1ccc(Cl)cc1 + acetic acid (CC(=O)O); broken C-O in CC(=O)OC1OC1c1ccc(Cl)cc1 402, O-H in water (O) 496; formed C-O in OC1OC1c1ccc(Cl)cc1 443, O-H in acetic acid (CC(=O)O) 457; ΔH 898 - 900 = -2 kJ/mol